## Computed conformers of O=C(Cc1ncc(F)nn1)c1ccc(/N=C/c2nnns2)cn1 (gas phase, atoms numbered as in the SMILES, hydrogens last, ±0.1 kcal/mol)

| conformer | shape | ΔE (kcal/mol) |
| --- | --- | --- |
| 1 | O1-C2-C3-C4 3°; C2-C3-C4-N5 80°; O1-C2-C11-C12 1°; C13-C14-N15-C16 39°; N15-C16-C17-N18 179° | 0.00 |
| 2 | O1-C2-C3-C4 -125°; C2-C3-C4-N5 -152°; O1-C2-C11-C12 8°; C13-C14-N15-C16 139°; N15-C16-C17-N18 180° | 0.01 |
| 3 | O1-C2-C3-C4 -123°; C2-C3-C4-N5 -154°; O1-C2-C11-C12 9°; C13-C14-N15-C16 -141°; N15-C16-C17-N18 180° | 0.11 |
| 4 | O1-C2-C3-C4 -125°; C2-C3-C4-N5 33°; O1-C2-C11-C12 8°; C13-C14-N15-C16 -138°; N15-C16-C17-N18 -178° | 0.36 |
| 5 | O1-C2-C3-C4 -125°; C2-C3-C4-N5 35°; O1-C2-C11-C12 4°; C13-C14-N15-C16 140°; N15-C16-C17-N18 179° | 0.36 |